## Deprotonation enthalpies of OCC1CC1, calculated (gas phase, 298.15 K, ±0.017 eV)

| ion formed | atom | deprotonation enthalpy (eV) |
| --- | --- | --- |
| [O-]CC1CC1 | O | 16.294 |